Enthalpies of isomers (computed, gas phase, 298.15 K)

C7H8N10O2S (±1.3 kJ/mol)

| isomer | ΔH relative to the lowest isomer listed (kJ/mol) |
| --- | --- |
| NC/C(=N\O)c1nc(NC(=O)c2nnns2)nnc1N | 0 |
| NC/C(=N/O)c1nc(NC(=O)c2nnns2)nnc1N | 15 |

C12H9N5S (±3 kJ/mol)

| isomer | ΔH relative to the lowest isomer listed (kJ/mol) |
| --- | --- |
| N#Cc1nc(NCc2ccc3csnc3c2)c[nH]1 | 0 |
| N#Cc1nc2cc(CCc3cc[nH]n3)ncc2s1 | 6 |
| C#CN(Cc1cnns1)c1ccc2nc[nH]c2c1 | 224 |
| c1cc(CSc2ccc3cnnnc3c2)cnn1 | 230 |
| C(#Cc1ncc2c(n1)CCCS2)c1cnnnc1 | 286 |

C10H10ClNO (±1 kJ/mol)

| isomer | ΔH relative to the lowest isomer listed (kJ/mol) |
| --- | --- |
| COc1ccc(/C=C/C=N/Cl)cc1 | 0 |
| COc1ccc(/C=C/C=N\Cl)cc1 | 2 |
| COc1ccc(/C=C\C=N\Cl)cc1 | 12 |
| COc1ccc(/C=C\C=N/Cl)cc1 | 15 |

C7H13NOSi (±1.9 kJ/mol)

| isomer | ΔH relative to the lowest isomer listed (kJ/mol) |
| --- | --- |
| C[Si](C)(C)C#CCC(N)=O | 0 |
| C[Si](C)(C)/C=C(\O)CC#N | 2 |
| C=C[C@@H](OC#N)[Si](C)(C)C | 110 |

C12H23N3O2S2 (±1.2 kJ/mol)

| isomer | ΔH relative to the lowest isomer listed (kJ/mol) |
| --- | --- |
| COC(=O)N1C[C@@H](SC)C[C@@H]2CCCSC[C@]21NN | 0 |
| COC(=O)N1C[C@@H](SC)C[C@H]2CCCSC[C@@]21NN | 3 |
| COC(=O)N1C[C@@H](SC)C[C@H]2CCCSC[C@]21NN | 5 |
| COC(=O)N1C[C@@H](SC)C[C@@H]2CCCSC[C@@]21NN | 6 |

C12H15FO (±3 kJ/mol)

| isomer | ΔH relative to the lowest isomer listed (kJ/mol) |
| --- | --- |
| CC(C)CC(=O)Cc1ccc(F)cc1 | 0 |
| CC(=O)CCCCc1ccc(F)cc1 | 4 |
| Cc1ccc(C[C@@H](CF)CC=O)cc1 | 25 |
| CCC[C@@H](CC=O)c1ccc(F)cc1 | 31 |
| O[C@@H](Cc1ccc(F)cc1)C1CCC1 | 87 |
| O[C@@H](CC1CCC1)c1ccc(F)cc1 | 93 |
| CC(C)/C=C/OCc1ccc(F)cc1 | 102 |
| C=C[C@@H](CF)C[C@H](C=C)c1ccco1 | 198 |

C14H27NO2 (±1.1 kJ/mol)

| isomer | ΔH relative to the lowest isomer listed (kJ/mol) |
| --- | --- |
| CO[C@@H]1CC[C@H]1OC[C@@H]1CCC[C@H](N(C)C)C1 | 0 |
| CO[C@@H]1CC[C@H]1OC[C@@H]1CCC[C@@H](N(C)C)C1 | 7 |
| CO[C@@H]1CC[C@@H]1OC[C@H]1CCC[C@H](N(C)C)C1 | 12 |
| CO[C@@H]1CC[C@@H]1OC[C@@H]1CCC[C@@H](N(C)C)C1 | 19 |

C14H25NS (±1.1 kJ/mol)

| isomer | ΔH relative to the lowest isomer listed (kJ/mol) |
| --- | --- |
| C1CC[C@@H]2CC[C@H]3CCCN[C@@H]3C[C@@H]2SC1 | 0 |
| C1CC[C@@H]2CC[C@@H]3CCCN[C@H]3C[C@@H]2SC1 | 4 |
| C1CC[C@@H]2CC[C@@H]3CCCN[C@@H]3C[C@H]2SC1 | 25 |
| C1CC[C@@H]2CC[C@@H]3CCCN[C@@H]3C[C@@H]2SC1 | 27 |